**Electron affinities of radicals (computed, gas phase, 298.15 K, ±0.6 kcal/mol)**

radical: anion, electron affinity (kcal/mol)
- C#Cc1ccc2cc([NH])oc2c1: C#Cc1ccc2cc([NH-])oc2c1, 49.0
- C#Cc1ccc2cc(NC([CH2])=O)oc2c1: C#Cc1ccc2cc(NC([CH2-])=O)oc2c1, 53.7
- C#Cc1ccc2cc(C[O])oc2c1: C#Cc1ccc2cc(C[O-])oc2c1, 57.9
- C#Cc1ccc2cc(OC([CH2])=O)oc2c1: C#Cc1ccc2cc(OC([CH2-])=O)oc2c1, 61.4
- [C]#Cc1ccc2cc(N(C)C)oc2c1: [C-]#Cc1ccc2cc(N(C)C)oc2c1, 66.3
- C#Cc1ccc2cc([N]C(C)=O)oc2c1: C#Cc1ccc2cc([N-]C(C)=O)oc2c1, 66.9
- [C]#Cc1ccc2cc(N)oc2c1: [C-]#Cc1ccc2cc(N)oc2c1, 67.1
- [C]#Cc1ccc2cc(NC(C)=O)oc2c1: [C-]#Cc1ccc2cc(NC(C)=O)oc2c1, 71.4
- [C]#Cc1ccc2cc(OC(C)=O)oc2c1: [C-]#Cc1ccc2cc(OC(C)=O)oc2c1, 72.4
- [C]#Cc1ccc2cc(CO)oc2c1: [C-]#Cc1ccc2cc(CO)oc2c1, 74.8